# Calculated tautomeric equilibria (gas phase, 298.15 K, from a machine-learned potential, ±0.4 kcal/mol)

tautomer A: tautomer B, ΔH (A to B) (kcal/mol), ΔG (A to B) (kcal/mol)
CC(=O)C1(NC=O)CC1: C=C(O)C1(NC=O)CC1, 11.1, 12.0
CC(=O)C1(NC=O)CC1: C=C(O)C1(N=CO)CC1, 25.5, 25.8
CC(=O)C1(NC=O)CC1: CC(=O)C1(N=CO)CC1, 12.1, 11.8
CC(=O)C1(O)CCON1: C=C(O)C1(O)CCON1, 12.6, 13.0
CC(=O)C1(O)SCC1O: C=C(O)C1(O)SCC1O, 14.2, 14.2